Calculated enthalpies of isomers (isolated molecules, 298.15 K, ±0.2 kcal/mol)

C12H23F2NO2Si

{"isomer": "CC[Si@@](C)(CC(=O)OC)[C@]1(C(F)F)CCCCN1", "delta_h_relative_to_the_lowest_isomer_listed_kcal_per_mol": 0.0}
{"isomer": "CC[Si@@](C)(CC(=O)OC)[C@@]1(C(F)F)CCCCN1", "delta_h_relative_to_the_lowest_isomer_listed_kcal_per_mol": 1.6}

C9H10ClNS

{"isomer": "C/N=C(\\CS)c1ccc(Cl)cc1", "delta_h_relative_to_the_lowest_isomer_listed_kcal_per_mol": 0.0}
{"isomer": "C/N=C(/CS)c1ccc(Cl)cc1", "delta_h_relative_to_the_lowest_isomer_listed_kcal_per_mol": 0.7}

C4H10O3S

{"isomer": "C[S@@](=O)C[C@@H](O)CO", "delta_h_relative_to_the_lowest_isomer_listed_kcal_per_mol": 0.0}
{"isomer": "C[S@@](=O)C[C@H](O)CO", "delta_h_relative_to_the_lowest_isomer_listed_kcal_per_mol": 0.4}

C12H12F2N2O4

{"isomer": "NC(=O)[C@@H](c1cccc(C=O)c1N)[C@@H](C(=O)O)C(F)F", "delta_h_relative_to_the_lowest_isomer_listed_kcal_per_mol": 0.0}
{"isomer": "NC(=O)[C@@H](c1cccc(C=O)c1N)[C@H](C(=O)O)C(F)F", "delta_h_relative_to_the_lowest_isomer_listed_kcal_per_mol": 1.7}